Effects of one substituent (calculated, isolated molecules, 298.15 K, ±0.02 eV)

Bond dissociation enthalpy:

substituent: molecule; product; bond dissociation enthalpy (eV)
dimethylamino: CN(C)c1ccon1; CN(C)c1[c]con1 + [H]; 5.223
4-methoxyphenyl: COc1ccc(-c2ccon2)cc1; COc1ccc(-c2[c]con2)cc1 + [H]; 5.235
4-methylphenyl: Cc1ccc(-c2ccon2)cc1; Cc1ccc(-c2[c]con2)cc1 + [H]; 5.238
tert-butyl: CC(C)(C)c1ccon1; CC(C)(C)c1[c]con1 + [H]; 5.239
phenyl: c1ccc(-c2ccon2)cc1; [c]1conc1-c1ccccc1 + [H]; 5.241
cyclopropyl: c1cc(C2CC2)no1; [c]1conc1C1CC1 + [H]; 5.241
isopropyl: CC(C)c1ccon1; CC(C)c1[c]con1 + [H]; 5.243
4-chlorophenyl: Clc1ccc(-c2ccon2)cc1; Clc1ccc(-c2[c]con2)cc1 + [H]; 5.244
ethyl: CCc1ccon1; CCc1[c]con1 + [H]; 5.249
4-cyanophenyl: N#Cc1ccc(-c2ccon2)cc1; N#Cc1ccc(-c2[c]con2)cc1 + [H]; 5.250
4-nitrophenyl: O=[N+]([O-])c1ccc(-c2ccon2)cc1; O=[N+]([O-])c1ccc(-c2[c]con2)cc1 + [H]; 5.252
vinyl: C=Cc1ccon1; C=Cc1[c]con1 + [H]; 5.254
amino: Nc1ccon1; Nc1[c]con1 + [H]; 5.260
dimethylphosphino: CP(C)c1ccon1; CP(C)c1[c]con1 + [H]; 5.260
2-thienyl: c1csc(-c2ccon2)c1; [c]1conc1-c1cccs1 + [H]; 5.265
2-hydroxyethyl: OCCc1ccon1; OCCc1[c]con1 + [H]; 5.269
allyl: C=CCc1ccon1; C=CCc1[c]con1 + [H]; 5.271
acetoxy: CC(=O)Oc1ccon1; CC(=O)Oc1[c]con1 + [H]; 5.277
methoxymethyl: COCc1ccon1; COCc1[c]con1 + [H]; 5.285
propargyl: C#CCc1ccon1; C#CCc1[c]con1 + [H]; 5.286
methylthio: CSc1ccon1; CSc1[c]con1 + [H]; 5.287
oxiranyl: c1cc(C2CO2)no1; [c]1conc1C1CO1 + [H]; 5.291
propynyl: CC#Cc1ccon1; CC#Cc1[c]con1 + [H]; 5.293
2-furyl: c1coc(-c2ccon2)c1; [c]1conc1-c1ccco1 + [H]; 5.302
acetamido: CC(=O)Nc1ccon1; CC(=O)Nc1[c]con1 + [H]; 5.303
ethynyl: C#Cc1ccon1; C#Cc1[c]con1 + [H]; 5.304
cyanomethyl: N#CCc1ccon1; N#CCc1[c]con1 + [H]; 5.305
methoxy: COc1ccon1; COc1[c]con1 + [H]; 5.307
phenoxy: c1ccc(Oc2ccon2)cc1; [c]1conc1Oc1ccccc1 + [H]; 5.312
hydroxy: Oc1ccon1; Oc1[c]con1 + [H]; 5.312
bromo: Brc1ccon1; Brc1[c]con1 + [H]; 5.322
chloro: Clc1ccon1; Clc1[c]con1 + [H]; 5.325
methoxycarbonyl: COC(=O)c1ccon1; COC(=O)c1[c]con1 + [H]; 5.335
formyl: O=Cc1ccon1; O=Cc1[c]con1 + [H]; 5.336
trifluoromethoxy: FC(F)(F)Oc1ccon1; FC(F)(F)Oc1[c]con1 + [H]; 5.337
cyano: N#Cc1ccon1; N#Cc1[c]con1 + [H]; 5.340
carbamoyl: NC(=O)c1ccon1; NC(=O)c1[c]con1 + [H]; 5.348
carboxy: O=C(O)c1ccon1; O=C(O)c1[c]con1 + [H]; 5.350
methylsulfonyl: CS(=O)(=O)c1ccon1; CS(=O)(=O)c1[c]con1 + [H]; 5.361
nitro: O=[N+]([O-])c1ccon1; O=[N+]([O-])c1[c]con1 + [H]; 5.376

4-aminophenyl: Nc1ccc(C[SiH2]c2ccco2)cc1; Nc1ccc([CH][SiH2]c2ccco2)cc1 + [H]; 3.761
chloro: ClC[SiH2]c1ccco1; Cl[CH][SiH2]c1ccco1 + [H]; 4.101
methoxycarbonyl: COC(=O)C[SiH2]c1ccco1; COC(=O)[CH][SiH2]c1ccco1 + [H]; 4.210
nitro: O=[N+]([O-])C[SiH2]c1ccco1; O=[N+]([O-])[CH][SiH2]c1ccco1 + [H]; 4.211
carbamoyl: NC(=O)C[SiH2]c1ccco1; NC(=O)[CH][SiH2]c1ccco1 + [H]; 4.220
propargyl: C#CCC[SiH2]c1ccco1; C#CC[CH][SiH2]c1ccco1 + [H]; 4.270
difluoromethyl: FC(F)C[SiH2]c1ccco1; FC(F)[CH][SiH2]c1ccco1 + [H]; 4.387
H: C[SiH2]c1ccco1; [CH2][SiH2]c1ccco1 + [H]; 4.409

Proton affinity:

substituent: molecule; product; proton affinity (eV)
cyano: N#CN1CCNCC1; N#C[NH+]1CCNCC1; 8.425
nitro: O=[N+]([O-])N1CCNCC1; O=[N+]([O-])[NH+]1CCNCC1; 8.599
trifluoromethyl: FC(F)(F)N1CCNCC1; FC(F)(F)[NH+]1CCNCC1; 8.953
fluoro: FN1CCNCC1; F[NH+]1CCNCC1; 9.109
chloro: ClN1CCNCC1; Cl[NH+]1CCNCC1; 9.202
ethynyl: C#CN1CCNCC1; C#C[NH+]1CCNCC1; 9.206
bromo: BrN1CCNCC1; Br[NH+]1CCNCC1; 9.427
mercapto: SN1CCNCC1; S[NH+]1CCNCC1; 9.470
methylthio: CSN1CCNCC1; CS[NH+]1CCNCC1; 9.613
methoxy: CON1CCNCC1; CO[NH+]1CCNCC1; 9.614
vinyl: C=CN1CCNCC1; C=C[NH+]1CCNCC1; 9.685
acetoxy: CC(=O)ON1CCNCC1; CC(=O)O[NH+]1CCNCC1; 9.751
amino: NN1CCNCC1; N[NH+]1CCNCC1; 9.765
acetamido: CC(=O)NN1CCNCC1; CC(=O)N[NH+]1CCNCC1; 9.803
hydroxymethyl: OCN1CCNCC1; OC[NH+]1CCNCC1; 9.862
phenyl: c1ccc(N2CCNCC2)cc1; c1ccc([NH+]2CCNCC2)cc1; 9.948
dimethylamino: CN(C)N1CCNCC1; CN(C)[NH+]1CCNCC1; 9.962
cyclopropyl: C1CN(C2CC2)CCN1; C1C[NH+](C2CC2)CCN1; 9.994
methyl: CN1CCNCC1; C[NH+]1CCNCC1; 9.998
ethyl: CCN1CCNCC1; CC[NH+]1CCNCC1; 10.101
aminomethyl: NCN1CCNCC1; NC[NH+]1CCNCC1; 10.159
benzyl: c1ccc(CN2CCNCC2)cc1; c1ccc(C[NH+]2CCNCC2)cc1; 10.164
isopropyl: CC(C)N1CCNCC1; CC(C)[NH+]1CCNCC1; 10.198
tert-butyl: CC(C)(C)N1CCNCC1; CC(C)(C)[NH+]1CCNCC1; 10.277